Relaxed molecules, calculated positions (Å). Atoms in the order of the SMILES, hydrogens last

## CS(=O)(=O)[C@@H](O)/C=C/c1ccc(N)cc1

Bonds of each atom but hydrogen, with their lengths:
C1: S2 1.764, H16 1.087, H17 1.085, H18 1.087
S2: C1 1.764, O3 1.434, O4 1.440, C5 1.814
O3: S2 1.434
O4: S2 1.440
C5: S2 1.814, O6 1.397, C7 1.487, H19 1.098
O6: C5 1.397, H20 0.965
C7: C5 1.487, C8 1.338, H21 1.082
C8: C7 1.338, C9 1.462, H22 1.083
C9: C8 1.462, C10 1.397, C15 1.401
C10: C9 1.397, C11 1.387, H23 1.083
C11: C10 1.387, C12 1.395, H24 1.082
C12: C11 1.395, N13 1.392, C14 1.400
N13: C12 1.392, H25 1.006, H26 1.006
C14: C12 1.400, C15 1.383, H27 1.082
C15: C9 1.401, C14 1.383, H28 1.082

Double bonds: S2=O3, S2=O4, C7=C8
Aromatic bonds: C9:C10, C9:C15, C10:C11, C11:C12, C12:C14, C14:C15

Angles: C1–S2–O3 109°, C1–S2–O4 108°, C1–S2–C5 104°, O3–S2–O4 120°, O3–S2–C5 108°, O4–S2–C5 105°, S2–C5–O6 109°, S2–C5–C7 111°, O6–C5–C7 112°, C5–C7–C8 123°, C7–C8–C9 126°, C8–C9–C10 119°, C8–C9–C15 123°, C10–C9–C15 117°, C9–C10–C11 122°, C10–C11–C12 120°, C11–C12–N13 121°, C11–C12–C14 119°, N13–C12–C14 121°, C12–C14–C15 121°, C9–C15–C14 121°

atom x y z
C1 0.302 -3.193 -1.596
S2 0.531 -3.839 0.029
O3 -0.746 -4.151 0.601
O4 1.565 -4.840 -0.031
C5 1.255 -2.464 0.965
O6 2.548 -2.236 0.489
C7 0.405 -1.247 0.876
C8 0.830 -0.100 0.333
C9 0.054 1.132 0.198
C10 0.686 2.286 -0.271
C11 0.004 3.486 -0.407
C12 -1.349 3.568 -0.076
N13 -2.059 4.751 -0.264
C14 -1.996 2.416 0.386
C15 -1.306 1.225 0.520
H16 0.052 -4.049 -2.217
H17 -0.505 -2.468 -1.583
H18 1.236 -2.743 -1.923
H19 1.249 -2.871 1.985
H20 2.997 -3.090 0.472
H21 -0.592 -1.360 1.282
H22 1.850 -0.062 -0.030
H23 1.736 2.243 -0.532
H24 0.520 4.363 -0.775
H25 -2.883 4.842 0.306
H26 -1.498 5.586 -0.242
H27 -3.049 2.460 0.633
H28 -1.840 0.354 0.875

## CCOC(=O)CC(=O)OO

Bonds of each atom but hydrogen, with their lengths:
C1: C2 1.506, H11 1.087, H12 1.088, H13 1.088
C2: C1 1.506, O3 1.443, H14 1.089, H15 1.088
O3: C2 1.443, C4 1.333
C4: O3 1.333, O5 1.202, C6 1.514
O5: C4 1.202
C6: C4 1.514, C7 1.500, H16 1.087, H17 1.088
C7: C6 1.500, O8 1.205, O9 1.343
O8: C7 1.205
O9: C7 1.343, O10 1.437
O10: O9 1.437, H18 0.980

Double bonds: C4=O5, C7=O8

Angles: C1–C2–O3 107°, C2–O3–C4 115°, O3–C4–O5 125°, O3–C4–C6 111°, O5–C4–C6 124°, C4–C6–C7 112°, C6–C7–O8 126°, C6–C7–O9 111°, O8–C7–O9 123°, C7–O9–O10 110°

atom x y z
C1 -0.172 2.385 -1.294
C2 0.310 1.974 0.072
O3 0.025 0.567 0.219
C4 0.444 0.019 1.360
O5 1.009 0.610 2.241
C6 0.081 -1.449 1.435
C7 0.013 -2.091 0.081
O8 0.947 -2.350 -0.635
O9 -1.258 -2.361 -0.257
O10 -1.311 -2.957 -1.563
H11 -1.240 2.210 -1.396
H12 0.022 3.445 -1.444
H13 0.348 1.825 -2.069
H14 -0.199 2.512 0.870
H15 1.381 2.121 0.195
H16 0.840 -1.952 2.028
H17 -0.879 -1.532 1.941
H18 -0.356 -2.976 -1.781

## C=CC[C@@H]1CC[C@H]1c1ccc(C#N)cc1

Bonds of each atom but hydrogen, with their lengths:
C1: C2 1.332, H16 1.081, H17 1.084
C2: C1 1.332, C3 1.497, H18 1.085
C3: C2 1.497, C4 1.519, H19 1.094, H20 1.095
C4: C3 1.519, C5 1.544, C7 1.553, H21 1.093
C5: C4 1.544, C6 1.543, H22 1.091, H23 1.088
C6: C5 1.543, C7 1.550, H24 1.089, H25 1.087
C7: C4 1.553, C6 1.550, C8 1.495, H26 1.093
C8: C7 1.495, C9 1.398, C15 1.395
C9: C8 1.398, C10 1.386, H27 1.082
C10: C9 1.386, C11 1.396, H28 1.080
C11: C10 1.396, C12 1.433, C14 1.397
C12: C11 1.433, N13 1.159
N13: C12 1.159
C14: C11 1.397, C15 1.387, H29 1.080
C15: C8 1.395, C14 1.387, H30 1.082

Double bond: C1=C2
Triple bond: C12#N13
Aromatic bonds: C8:C9, C8:C15, C9:C10, C10:C11, C11:C14, C14:C15

Angles: C1–C2–C3 124°, C2–C3–C4 112°, C3–C4–C5 119°, C3–C4–C7 118°, C5–C4–C7 88°, C4–C5–C6 88°, C5–C6–C7 89°, C4–C7–C6 88°, C4–C7–C8 120°, C6–C7–C8 120°, C7–C8–C9 121°, C7–C8–C15 121°, C9–C8–C15 118°, C8–C9–C10 121°, C9–C10–C11 120°, C10–C11–C12 120°, C10–C11–C14 120°, C12–C11–C14 120°, C11–C12–N13 180°, C11–C14–C15 120°, C8–C15–C14 121°

atom x y z
C1 -0.195 -3.126 0.705
C2 0.720 -2.251 1.119
C3 0.528 -1.304 2.262
C4 0.565 0.144 1.806
C5 0.174 1.262 2.796
C6 -0.518 1.990 1.625
C7 -0.568 0.639 0.867
C8 -0.372 0.604 -0.615
C9 0.729 1.228 -1.208
C10 0.924 1.185 -2.580
C11 0.008 0.510 -3.388
C12 0.202 0.459 -4.807
N13 0.358 0.417 -5.955
C14 -1.099 -0.117 -2.812
C15 -1.278 -0.065 -1.438
H16 -0.016 -3.772 -0.143
H17 -1.149 -3.220 1.210
H18 1.663 -2.181 0.586
H19 -0.431 -1.505 2.748
H20 1.310 -1.459 3.012
H21 1.532 0.373 1.351
H22 -0.554 0.896 3.521
H23 0.973 1.780 3.322
H24 0.160 2.687 1.134
H25 -1.465 2.489 1.813
H26 -1.489 0.111 1.126
H27 1.446 1.755 -0.592
H28 1.779 1.668 -3.030
H29 -1.805 -0.639 -3.441
H30 -2.131 -0.559 -0.993

## CN(CBr)C(=O)CC=O

Bonds of each atom but hydrogen, with their lengths:
C1: N2 1.455, H10 1.087, H11 1.091, H12 1.083
N2: C1 1.455, C3 1.411, C5 1.378
C3: N2 1.411, Br4 1.991, H13 1.080, H14 1.082
Br4: C3 1.991
C5: N2 1.378, O6 1.213, C7 1.523
O6: C5 1.213
C7: C5 1.523, C8 1.509, H15 1.087, H16 1.087
C8: C7 1.509, O9 1.207, H17 1.102
O9: C8 1.207

Double bonds: C5=O6, C8=O9

Angles: C1–N2–C3 117°, C1–N2–C5 118°, C3–N2–C5 122°, N2–C3–Br4 113°, N2–C5–O6 122°, N2–C5–C7 117°, O6–C5–C7 121°, C5–C7–C8 109°, C7–C8–O9 124°

atom x y z
C1 -1.019 -1.696 -1.003
N2 -0.282 -0.566 -0.457
C3 0.353 0.286 -1.386
Br4 -0.917 1.532 -2.279
C5 -0.560 -0.176 0.835
O6 -1.244 -0.849 1.577
C7 0.091 1.113 1.319
C8 1.544 0.855 1.633
O9 2.458 1.292 0.977
H10 -0.373 -2.246 -1.682
H11 -1.900 -1.348 -1.544
H12 -1.329 -2.334 -0.184
H13 1.102 0.923 -0.939
H14 0.771 -0.290 -2.201
H15 -0.434 1.373 2.235
H16 0.005 1.920 0.596
H17 1.733 0.208 2.505

## N#C[C@@](O)(Cl)CC(F)F

Bonds of each atom but hydrogen, with their lengths:
N1: C2 1.155
C2: N1 1.155, C3 1.476
C3: C2 1.476, O4 1.382, Cl5 1.809, C6 1.519
O4: C3 1.382, H10 0.963
Cl5: C3 1.809
C6: C3 1.519, C7 1.511, H11 1.088, H12 1.088
C7: C6 1.511, F8 1.355, F9 1.358, H13 1.087
F8: C7 1.355
F9: C7 1.358

Triple bond: N1#C2

Angles: N1–C2–C3 177°, C2–C3–O4 111°, C2–C3–Cl5 105°, C2–C3–C6 114°, O4–C3–Cl5 111°, O4–C3–C6 108°, Cl5–C3–C6 108°, C3–C6–C7 113°, C6–C7–F8 110°, C6–C7–F9 108°, F8–C7–F9 107°

atom x y z
N1 -1.794 0.414 -2.198
C2 -1.357 0.033 -1.199
C3 -0.852 -0.432 0.108
O4 -1.218 0.430 1.125
Cl5 -1.594 -2.063 0.355
C6 0.658 -0.592 0.156
C7 1.395 0.726 0.105
F8 1.232 1.308 -1.108
F9 2.721 0.476 0.259
H10 -2.171 0.565 1.103
H11 0.993 -1.216 -0.670
H12 0.900 -1.086 1.095
H13 1.087 1.435 0.869

## C=C[C@@H](O)CC(=O)CC(C)(C)C

Bonds of each atom but hydrogen, with their lengths:
C1: C2 1.330, H13 1.079, H14 1.079
C2: C1 1.330, C3 1.497, H15 1.084
C3: C2 1.497, O4 1.411, C5 1.527, H16 1.099
O4: C3 1.411, H17 0.963
C5: C3 1.527, C6 1.514, H18 1.093, H19 1.093
C6: C5 1.514, O7 1.216, C8 1.511
O7: C6 1.216
C8: C6 1.511, C9 1.531, H20 1.097, H21 1.097
C9: C8 1.531, C10 1.528, C11 1.528, C12 1.528
C10: C9 1.528, H22 1.086, H23 1.090, H24 1.093
C11: C9 1.528, H25 1.091, H26 1.091, H27 1.091
C12: C9 1.528, H28 1.088, H29 1.092, H30 1.091

Double bonds: C1=C2, C6=O7

Angles: C1–C2–C3 124°, C2–C3–O4 109°, C2–C3–C5 110°, O4–C3–C5 111°, C3–C5–C6 113°, C5–C6–O7 121°, C5–C6–C8 115°, O7–C6–C8 123°, C6–C8–C9 119°, C8–C9–C10 111°, C8–C9–C11 107°, C8–C9–C12 111°, C10–C9–C11 109°, C10–C9–C12 110°, C11–C9–C12 109°

atom x y z
C1 -2.398 0.561 4.469
C2 -1.636 -0.252 3.742
C3 -1.691 -0.348 2.249
O4 -2.690 0.519 1.758
C5 -0.331 -0.007 1.645
C6 -0.287 -0.175 0.141
O7 -1.302 -0.368 -0.500
C8 1.087 -0.081 -0.481
C9 1.201 -0.026 -2.007
C10 0.696 -1.322 -2.640
C11 2.682 0.143 -2.343
C12 0.430 1.170 -2.563
H13 -3.127 1.201 3.996
H14 -2.306 0.591 5.544
H15 -0.909 -0.897 4.222
H16 -1.931 -1.385 1.977
H17 -2.716 0.363 0.808
H18 0.458 -0.617 2.093
H19 -0.089 1.034 1.876
H20 1.656 -0.937 -0.099
H21 1.571 0.800 -0.041
H22 -0.363 -1.469 -2.447
H23 0.851 -1.292 -3.719
H24 1.244 -2.182 -2.248
H25 3.271 -0.692 -1.960
H26 2.822 0.185 -3.424
H27 3.079 1.065 -1.916
H28 -0.637 1.078 -2.371
H29 0.784 2.101 -2.116
H30 0.579 1.241 -3.641

## N[C@@H](C(=O)NCC1CC1)c1ccc([N+](=O)[O-])cc1

Bonds of each atom but hydrogen, with their lengths:
N1: C2 1.451, H19 1.009, H20 1.013
C2: N1 1.451, C3 1.541, C10 1.510, H21 1.098
C3: C2 1.541, O4 1.220, N5 1.348
O4: C3 1.220
N5: C3 1.348, C6 1.454, H22 1.006
C6: N5 1.454, C7 1.503, H23 1.089, H24 1.090
C7: C6 1.503, C8 1.502, C9 1.501, H25 1.083
C8: C7 1.502, C9 1.504, H26 1.080, H27 1.079
C9: C7 1.501, C8 1.504, H28 1.078, H29 1.080
C10: C2 1.510, C11 1.394, C18 1.397
C11: C10 1.394, C12 1.391, H30 1.082
C12: C11 1.391, C13 1.384, H31 1.078
C13: C12 1.384, N14 1.468, C17 1.388
N14: C13 1.468, O15 1.222, O16 1.222
O15: N14 1.222
O16: N14 1.222
C17: C13 1.388, C18 1.386, H32 1.078
C18: C10 1.397, C17 1.386, H33 1.080

Double bonds: C3=O4, N14=O15
Aromatic bonds: C10:C11, C10:C18, C11:C12, C12:C13, C13:C17, C17:C18

Angles: N1–C2–C3 107°, N1–C2–C10 111°, C3–C2–C10 113°, C2–C3–O4 120°, C2–C3–N5 116°, O4–C3–N5 124°, C3–N5–C6 122°, N5–C6–C7 113°, C6–C7–C8 119°, C6–C7–C9 119°, C8–C7–C9 60°, C7–C8–C9 60°, C7–C9–C8 60°, C2–C10–C11 120°, C2–C10–C18 120°, C11–C10–C18 119°, C10–C11–C12 121°, C11–C12–C13 118°, C12–C13–N14 119°, C12–C13–C17 122°, N14–C13–C17 119°, C13–N14–O15 118°, C13–N14–O16 118°, O15–N14–O16 125°, C13–C17–C18 119°, C10–C18–C17 121°

atom x y z
N1 1.789 -2.518 -0.397
C2 0.555 -2.055 0.210
C3 0.943 -1.003 1.267
O4 2.008 -1.096 1.855
N5 0.022 -0.055 1.533
C6 0.278 1.017 2.481
C7 0.759 2.277 1.817
C8 1.721 3.159 2.560
C9 2.193 2.354 1.380
C10 -0.406 -1.527 -0.828
C11 -1.776 -1.748 -0.698
C12 -2.675 -1.223 -1.621
C13 -2.171 -0.479 -2.674
N14 -3.109 0.081 -3.655
O15 -2.641 0.721 -4.585
O16 -4.301 -0.125 -3.480
C17 -0.812 -0.248 -2.838
C18 0.068 -0.779 -1.908
H19 1.678 -3.451 -0.766
H20 2.507 -2.532 0.318
H21 0.034 -2.834 0.783
H22 -0.764 0.027 0.911
H23 1.038 0.649 3.168
H24 -0.635 1.201 3.048
H25 0.032 2.777 1.189
H26 2.034 2.835 3.542
H27 1.623 4.227 2.443
H28 2.415 2.883 0.467
H29 2.808 1.488 1.577
H30 -2.147 -2.340 0.128
H31 -3.737 -1.388 -1.541
H32 -0.468 0.335 -3.677
H33 1.133 -0.632 -2.012

## O=C[C@@H](/C=C/B(O)O)C1CCC1

Bonds of each atom but hydrogen, with their lengths:
O1: C2 1.206
C2: O1 1.206, C3 1.507, H13 1.108
C3: C2 1.507, C4 1.496, C9 1.531, H14 1.091
C4: C3 1.496, C5 1.339, H15 1.088
C5: C4 1.339, B6 1.552, H16 1.085
B6: C5 1.552, O7 1.370, O8 1.367
O7: B6 1.370, H17 0.957
O8: B6 1.367, H18 0.958
C9: C3 1.531, C10 1.545, C12 1.546, H19 1.093
C10: C9 1.545, C11 1.545, H20 1.087, H21 1.091
C11: C10 1.545, C12 1.544, H22 1.087, H23 1.090
C12: C9 1.546, C11 1.544, H24 1.088, H25 1.089

Double bonds: O1=C2, C4=C5

Angles: O1–C2–C3 124°, C2–C3–C4 111°, C2–C3–C9 108°, C4–C3–C9 110°, C3–C4–C5 125°, C4–C5–B6 122°, C5–B6–O7 118°, C5–B6–O8 118°, O7–B6–O8 124°, C3–C9–C10 118°, C3–C9–C12 119°, C10–C9–C12 88°, C9–C10–C11 88°, C10–C11–C12 89°, C9–C12–C11 88°

atom x y z
O1 -0.877 0.306 3.339
C2 -1.177 0.149 2.181
C3 -0.186 0.026 1.052
C4 -0.542 -1.113 0.149
C5 0.301 -2.080 -0.235
B6 -0.117 -3.206 -1.218
O7 -1.405 -3.220 -1.685
O8 0.831 -4.126 -1.568
C9 -0.209 1.342 0.270
C10 0.856 1.546 -0.830
C11 0.948 3.025 -0.393
C12 0.317 2.623 0.958
H13 -2.242 0.123 1.875
H14 0.806 -0.117 1.484
H15 -1.558 -1.118 -0.239
H16 1.314 -2.066 0.154
H17 -1.612 -3.932 -2.290
H18 0.541 -4.805 -2.179
H19 -1.208 1.513 -0.140
H20 0.577 1.323 -1.857
H21 1.767 1.000 -0.582
H22 1.932 3.486 -0.375
H23 0.273 3.652 -0.975
H24 -0.409 3.295 1.410
H25 1.078 2.375 1.697